Conformers (calculated, gas phase, atoms numbered as in the SMILES, hydrogens last, ±0.1 kcal/mol):

CC(C)(C)C[C@@](N)(C#N)[C@H]1CO1:

conformer: shape | ΔE (kcal/mol)
1: C1-C2-C5-C6 -74°; C2-C5-C6-N7 171°; C5-C6-N7-H24 170°; C5-C6-C10-C11 -158° | 0.00
2: C1-C2-C5-C6 79°; C2-C5-C6-N7 -54°; C5-C6-N7-H24 -170°; C5-C6-C10-C11 90° | 0.36
3: C1-C2-C5-C6 -77°; C2-C5-C6-N7 170°; C5-C6-N7-H24 180°; C5-C6-C10-C11 83° | 0.51
4: C1-C2-C5-C6 80°; C2-C5-C6-N7 -55°; C5-C6-N7-H24 -177°; C5-C6-C10-C11 -140° | 1.14
5: C1-C2-C5-C6 75°; C2-C5-C6-N7 70°; C5-C6-N7-H24 170°; C5-C6-C10-C11 -134° | 2.15

CC(C)(C)C[C@@](N)(C#N)S(C)(=O)=O:

1: C1-C2-C5-C6 -48°; C2-C5-C6-N7 -52°; C5-C6-N7-H25 -172°; C5-C6-S10-C11 -67° | 0.00
2: C1-C2-C5-C6 -167°; C2-C5-C6-N7 -53°; C5-C6-N7-H25 -62°; C5-C6-S10-C11 -170° | 1.05
3: C1-C2-C5-C6 -165°; C2-C5-C6-N7 -57°; C5-C6-N7-H25 -178°; C5-C6-S10-C11 61° | 3.51
4: C1-C2-C5-C6 41°; C2-C5-C6-N7 178°; C5-C6-N7-H25 71°; C5-C6-S10-C11 172° | 3.75
5: C1-C2-C5-C6 -54°; C2-C5-C6-N7 -57°; C5-C6-N7-H25 -44°; C5-C6-S10-C11 57° | 4.39

CC(C)(C)C[C@@](N)(C#N)c1ccc(N)cc1:

1: C1-C2-C5-C6 170°; C2-C5-C6-N7 173°; C5-C6-N7-H28 60°; C5-C6-C10-C11 67°; C12-C13-N14-H32 26° | 0.00
2: C1-C2-C5-C6 -46°; C2-C5-C6-N7 -52°; C5-C6-N7-H28 -174°; C5-C6-C10-C11 80°; C12-C13-N14-H32 -157° | 1.56
3: C1-C2-C5-C6 72°; C2-C5-C6-N7 71°; C5-C6-N7-H28 53°; C5-C6-C10-C11 -71°; C12-C13-N14-H32 -157° | 1.72
4: C1-C2-C5-C6 171°; C2-C5-C6-N7 178°; C5-C6-N7-H28 -60°; C5-C6-C10-C11 -113°; C12-C13-N14-H32 -156° | 2.57
5: C1-C2-C5-C6 76°; C2-C5-C6-N7 -48°; C5-C6-N7-H28 -55°; C5-C6-C10-C11 72°; C12-C13-N14-H32 -158° | 3.24